Computed isomers (gas phase, 298.15 K, from a machine-learned potential, ±1.6 kJ/mol)

C3H5F3O4Si

isomer: ΔH relative to the lowest isomer listed (kJ/mol)
- O=C(O)[SiH2]OCOC(F)(F)F: 163
- O=C(O)CO[SiH2]OC(F)(F)F: 0

C16H16

- C/C=C\c1cccc(Cc2ccccc2)c1: 6
- C/C=C/c1cccc(Cc2ccccc2)c1: 0